Proton affinities, calculated (gas phase, 298.15 K, ±2 kJ/mol)

OCc1nc(Br)c[nH]1:

{"ion_formed": "OCc1[nH]cc(Br)[nH+]1", "atom": "N", "proton_affinity_kj_per_mol": 938}

C=CN1CCCC1CCCc1ccc([Si](C)(C)C)cc1OCC:

{"ion_formed": "C=C[NH+]1CCCC1CCCc1ccc([Si](C)(C)C)cc1OCC", "atom": "N", "proton_affinity_kj_per_mol": 978}

[N-]=[N+]=Nc1ccc(C(N)=O)cc1:

{"ion_formed": "[N-]=[N+]=Nc1ccc(C(N)=[OH+])cc1", "atom": "O", "proton_affinity_kj_per_mol": 891}

N=C(Cc1ccco1)OC[N+](=O)[O-]:

{"ion_formed": "[NH2+]=C(Cc1ccco1)OC[N+](=O)[O-]", "atom": "N", "proton_affinity_kj_per_mol": 897}
{"ion_formed": "N=C(Cc1ccco1)[OH+]C[N+](=O)[O-]", "atom": "O", "proton_affinity_kj_per_mol": 754}